Calculated positions (pm), relaxed molecules. Atoms in the order of the SMILES, hydrogens last

OCC/C(O)=C/c1ccco1:

atom x y z
O1 -111.3 232.9 -275.4
C2 -44.2 276.6 -159.0
C3 -98.7 213.2 -31.0
C4 -59.2 70.1 -16.7
O5 -100.8 -5.1 -122.4
C6 11.5 21.6 87.1
C7 54.0 -114.9 105.7
C8 124.0 -176.6 204.9
C9 135.9 -314.2 167.5
C10 72.8 -327.3 48.6
O11 21.9 -206.8 8.8
H12 -112.2 136.8 -272.9
H13 -58.6 384.4 -154.5
H14 63.4 257.3 -166.1
H15 -207.6 220.9 -33.0
H16 -62.1 268.4 55.5
H17 -71.0 -96.2 -110.1
H18 39.4 90.5 165.3
H19 162.2 -129.2 293.5
H20 185.0 -392.8 222.0
H21 55.4 -409.8 -17.8

Bonds of each atom but hydrogen, with their lengths:
O1: C2 141.3, H12 96.1
C2: O1 141.3, C3 152.9, H13 108.9, H14 109.5
C3: C2 152.9, C4 149.1, H15 109.2, H16 108.9
C4: C3 149.1, O5 136.2, C6 134.6
O5: C4 136.2, H17 96.6
C6: C4 134.6, C7 144.2, H18 107.9
C7: C6 144.2, C8 136.2, O11 137.4
C8: C7 136.2, C9 143.1, H19 107.5
C9: C8 143.1, C10 135.2, H20 107.5
C10: C9 135.2, O11 136.7, H21 107.3
O11: C7 137.4, C10 136.7

Double bond: C4=C6
Aromatic bonds: C7:C8, C7:O11, C8:C9, C9:C10, C10:O11

Angles: O1–C2–C3 113°, C2–C3–C4 113°, C3–C4–O5 112°, C3–C4–C6 124°, O5–C4–C6 124°, C4–C6–C7 127°, C6–C7–C8 132°, C6–C7–O11 118°, C8–C7–O11 109°, C7–C8–C9 107°, C8–C9–C10 107°, C9–C10–O11 110°, C7–O11–C10 107°

CS[C@H]1CC[C@@H]1P(C)C:

atom x y z
C1 -60.5 323.6 -158.9
S2 26.7 226.5 -34.8
C3 -29.8 63.3 -83.2
C4 23.9 -1.8 -212.6
C5 34.7 -135.0 -134.8
C6 29.9 -54.5 -2.4
P7 -69.9 -122.4 135.7
C8 -33.1 3.7 264.1
C9 45.2 -255.1 189.6
H10 -168.2 311.7 -148.4
H11 -29.7 294.7 -259.1
H12 -34.6 427.9 -142.7
H13 -139.0 60.4 -80.1
H14 122.1 38.2 -237.4
H15 -40.2 0.8 -300.4
H16 122.7 -196.4 -152.3
H17 -54.8 -196.2 -147.0
H18 131.1 -29.4 30.8
H19 74.3 19.9 275.4
H20 -79.9 98.1 236.4
H21 -74.6 -28.3 359.6
H22 146.1 -217.0 206.3
H23 48.9 -333.3 113.8
H24 8.5 -299.8 282.0

Bonds of each atom but hydrogen, with their lengths:
C1: S2 180.1, H10 108.9, H11 108.7, H12 108.7
S2: C1 180.1, C3 179.4
C3: S2 179.4, C4 154.5, C6 154.8, H13 109.3
C4: C3 154.5, C5 154.6, H14 108.9, H15 108.7
C5: C4 154.6, C6 155.0, H16 108.7, H17 109.1
C6: C3 154.8, C5 155.0, P7 183.4, H18 109.4
P7: C6 183.4, C8 183.7, C9 183.7
C8: P7 183.7, H19 109.2, H20 108.9, H21 108.9
C9: P7 183.7, H22 109.1, H23 109.0, H24 109.0

Angles: C1–S2–C3 99°, S2–C3–C4 120°, S2–C3–C6 115°, C4–C3–C6 89°, C3–C4–C5 88°, C4–C5–C6 89°, C3–C6–C5 88°, C3–C6–P7 118°, C5–C6–P7 118°, C6–P7–C8 99°, C6–P7–C9 98°, C8–P7–C9 100°

COC(=O)[C@H]1C(=O)NC(=O)[C@@H]1Br:

atom x y z
C1 266.9 -76.0 -158.1
O2 195.6 -0.5 -58.7
C3 75.1 -48.2 -29.7
O4 26.8 -148.3 -76.3
C5 2.0 41.8 67.9
C6 -80.7 141.2 -14.8
O7 -39.1 231.6 -81.8
N8 -213.1 104.8 -0.7
C9 -236.2 -1.2 85.5
O10 -342.4 -52.7 106.5
C11 -101.8 -36.5 147.7
Br12 -106.4 19.7 333.1
H13 360.9 -23.9 -171.7
H14 210.0 -78.1 -250.7
H15 283.2 -177.5 -123.3
H16 73.3 96.5 128.9
H17 -287.3 150.9 -50.8
H18 -86.4 -143.8 147.0

Bonds of each atom but hydrogen, with their lengths:
C1: O2 143.8, H13 108.3, H14 108.7, H15 108.5
O2: C1 143.8, C3 132.8
C3: O2 132.8, O4 120.5, C5 151.6
O4: C3 120.5
C5: C3 151.6, C6 153.5, C11 152.6, H16 108.6
C6: C5 153.5, O7 120.0, N8 138.0
O7: C6 120.0
N8: C6 138.0, C9 138.6, H17 100.7
C9: N8 138.6, O10 119.9, C11 152.2
O10: C9 119.9
C11: C5 152.6, C9 152.2, Br12 193.8, H18 108.4
Br12: C11 193.8

Double bonds: C3=O4, C6=O7, C9=O10

Angles: C1–O2–C3 114°, O2–C3–O4 125°, O2–C3–C5 111°, O4–C3–C5 123°, C3–C5–C6 107°, C3–C5–C11 111°, C6–C5–C11 104°, C5–C6–O7 127°, C5–C6–N8 107°, O7–C6–N8 126°, C6–N8–C9 115°, N8–C9–O10 126°, N8–C9–C11 107°, O10–C9–C11 128°, C5–C11–C9 106°, C5–C11–Br12 112°, C9–C11–Br12 108°